# Computed bond strengths (gas phase, 298.15 K, some bonds left out, ±0.5 kcal/mol)

## O=CC(Oc1nc2[nH]cnc2cc1C(F)F)c1cnnnc1

bond: radicals formed | bond dissociation enthalpy (kcal/mol)
C-H: O=CC(Oc1nc2[nH][c]nc2cc1C(F)F)c1cnnnc1 + [H] | 116.6
C-H: O=CC(Oc1nc2[nH]cnc2[c]c1C(F)F)c1cnnnc1 + [H] | 115.0
C-H: O=CC(Oc1nc2[nH]cnc2cc1C(F)F)c1[c]nnnc1 + [H] | 108.1
C-F: O=CC(Oc1nc2[nH]cnc2cc1[CH]F)c1cnnnc1 + [F] | 107.6
C-C: O=CC(Oc1[c]cc2nc[nH]c2n1)c1cnnnc1 + F[CH]F | 107.3
C-O: [O]C(C=O)c1cnnnc1 + FC(F)c1[c]nc2[nH]cnc2c1 | 106.3
N-H: O=CC(Oc1nc2c(cc1C(F)F)N=C[N]2)c1cnnnc1 + [H] | 102.6
C-H: O=CC(Oc1nc2[nH]cnc2cc1[C](F)F)c1cnnnc1 + [H] | 96.4
C-H: O=[C]C(Oc1nc2[nH]cnc2cc1C(F)F)c1cnnnc1 + [H] | 90.4
C-C: O=C[CH]Oc1nc2[nH]cnc2cc1C(F)F + [c]1cnnnc1 | 87.7
C-H: O=C[C](Oc1nc2[nH]cnc2cc1C(F)F)c1cnnnc1 + [H] | 82.0
C-C: [CH]=O + FC(F)c1cc2nc[nH]c2nc1O[CH]c1cnnnc1 | 65.7
C-O: O=C[CH]c1cnnnc1 + [O]c1nc2[nH]cnc2cc1C(F)F | 52.5

## CC(=O)C(O)c1ccc(F)cc1

C-F: CC(=O)C(O)c1cc[c]cc1 + [F] | 126.6
C-H: CC(=O)C(O)c1c[c]c(F)cc1 + [H] | 115.3
C-H: CC(=O)C(O)c1[c]cc(F)cc1 + [H] | 112.8
O-H: CC(=O)C([O])c1ccc(F)cc1 + [H] | 106.7
C-H: [CH2]C(=O)C(O)c1ccc(F)cc1 + [H] | 96.5
C-C: [CH3] + O=[C]C(O)c1ccc(F)cc1 | 88.7
C-C: CC(=O)[CH]O + Fc1cc[c]cc1 | 85.3
C-H: CC(=O)[C](O)c1ccc(F)cc1 + [H] | 75.5
C-C: C[C]=O + O[CH]c1ccc(F)cc1 | 70.5

## CCCC(O)(C#N)OC

C-C: CCC[C](O)OC + [C]#N | 112.7
O-H: CCCC([O])(C#N)OC + [H] | 108.7
C-H: [CH2]CCC(O)(C#N)OC + [H] | 101.9
C-H: CC[CH]C(O)(C#N)OC + [H] | 100.6
C-H: [CH2]OC(O)(C#N)CCC + [H] | 99.0
C-H: C[CH]CC(O)(C#N)OC + [H] | 98.3
C-C: [CH2]C + [CH2]C(O)(C#N)OC | 91.5
C-C: [CH3] + [CH2]CC(O)(C#N)OC | 89.3
C-O: CCCC([O])(O)C#N + [CH3] | 87.4
C-O: CCC[C](C#N)OC + [OH] | 86.8
C-C: [CH2]CC + CO[C](O)C#N | 82.0
C-O: CCC[C](O)C#N + C[O] | 78.7

## Fc1ccncc1Cl

C-F: [F] + Clc1[c]ccnc1 | 125.4
C-H: Fc1[c]cncc1Cl + [H] | 115.5
C-H: Fc1ccn[c]c1Cl + [H] | 108.8
C-H: Fc1c[c]ncc1Cl + [H] | 108.5
C-Cl: Fc1[c]cncc1 + [Cl] | 96.3